Conformers (computed, isolated molecules, atoms numbered as in the SMILES, hydrogens last, from a machine-learned potential, ±0.4 kJ/mol):

**COC/C(C)=C\C#N**

conformer,shape,energy above the lowest (kJ/mol)
1,C1-O2-C3-C4 71°; O2-C3-C4-C5 55°,0.00
2,C1-O2-C3-C4 -179°; O2-C3-C4-C5 46°,0.65
3,C1-O2-C3-C4 84°; O2-C3-C4-C5 -173°,10.24
4,C1-O2-C3-C4 -180°; O2-C3-C4-C5 -180°,12.53

**CCC[P@](c1noc(C)n1)[C@H](C)[C@](C)(O)COCC**

conformer,shape,energy above the lowest (kJ/mol)
1,C1-C2-C3-P4 -178°; C2-C3-P4-C5 -86°; C3-P4-C5-N6 14°; C3-P4-C11-C12 34°; P4-C11-C13-C14 -72°; hydrogen bond O15-H···O17 2.28 Å,0.00
2,C1-C2-C3-P4 -62°; C2-C3-P4-C5 -65°; C3-P4-C5-N6 122°; C3-P4-C11-C12 -53°; P4-C11-C13-C14 -59°; hydrogen bond O15-H···O17 2.19 Å,5.71
3,C1-C2-C3-P4 173°; C2-C3-P4-C5 -175°; C3-P4-C5-N6 -129°; C3-P4-C11-C12 24°; P4-C11-C13-C14 172°; hydrogen bond O15-H···O17 2.12 Å,5.72
4,C1-C2-C3-P4 -71°; C2-C3-P4-C5 -86°; C3-P4-C5-N6 10°; C3-P4-C11-C12 31°; P4-C11-C13-C14 61°,9.64
5,C1-C2-C3-P4 -175°; C2-C3-P4-C5 -65°; C3-P4-C5-N6 -65°; C3-P4-C11-C12 -55°; P4-C11-C13-C14 -166°; hydrogen bond O15-H···O17 2.18 Å,16.02

**CCC[P@](c1noc(C)n1)[C@H](C)[C@@](C)(O)COCC**

conformer,shape,energy above the lowest (kJ/mol)
1,C1-C2-C3-P4 -66°; C2-C3-P4-C5 -69°; C3-P4-C5-N6 135°; C3-P4-C11-C12 -47°; P4-C11-C13-C14 69°; hydrogen bond O15-H···O17 2.21 Å,0.00
2,C1-C2-C3-P4 -177°; C2-C3-P4-C5 -66°; C3-P4-C5-N6 131°; C3-P4-C11-C12 -54°; P4-C11-C13-C14 67°; hydrogen bond O15-H···O17 2.12 Å,9.70
3,C1-C2-C3-P4 -179°; C2-C3-P4-C5 -76°; C3-P4-C5-N6 158°; C3-P4-C11-C12 32°; P4-C11-C13-C14 -180°,19.26
4,C1-C2-C3-P4 -62°; C2-C3-P4-C5 -64°; C3-P4-C5-N6 -54°; C3-P4-C11-C12 -55°; P4-C11-C13-C14 66°; hydrogen bond O15-H···O17 2.15 Å,19.79
5,C1-C2-C3-P4 -178°; C2-C3-P4-C5 -75°; C3-P4-C5-N6 -20°; C3-P4-C11-C12 -81°; P4-C11-C13-C14 43°; hydrogen bond O15-H···O17 2.17 Å,21.20

**CCC[P@](c1noc(C)n1)[C@@H](C)[C@](C)(O)COCC**

conformer,shape,energy above the lowest (kJ/mol)
1,C1-C2-C3-P4 174°; C2-C3-P4-C5 174°; C3-P4-C5-N6 -141°; C3-P4-C11-C12 44°; P4-C11-C13-C14 30°; hydrogen bond O15-H···N6 1.95 Å,0.00
2,C1-C2-C3-P4 -178°; C2-C3-P4-C5 62°; C3-P4-C5-N6 24°; C3-P4-C11-C12 83°; P4-C11-C13-C14 168°; hydrogen bond O15-H···O17 2.21 Å,4.09
3,C1-C2-C3-P4 179°; C2-C3-P4-C5 -175°; C3-P4-C5-N6 166°; C3-P4-C11-C12 75°; P4-C11-C13-C14 -67°; hydrogen bond O15-H···O17 2.11 Å,5.96
4,C1-C2-C3-P4 59°; C2-C3-P4-C5 168°; C3-P4-C5-N6 25°; C3-P4-C11-C12 49°; P4-C11-C13-C14 33°; hydrogen bond O15-H···N10 1.95 Å,8.53
5,C1-C2-C3-P4 -180°; C2-C3-P4-C5 -172°; C3-P4-C5-N6 10°; C3-P4-C11-C12 -100°; P4-C11-C13-C14 -75°; hydrogen bond O15-H···O17 2.17 Å,13.61

**CCC[P@](c1noc(C)n1)[C@@H](C)[C@@](C)(O)COCC**

conformer,shape,energy above the lowest (kJ/mol)
1,C1-C2-C3-P4 178°; C2-C3-P4-C5 -178°; C3-P4-C5-N6 19°; C3-P4-C11-C12 63°; P4-C11-C13-C14 162°; hydrogen bond O15-H···N10 1.98 Å,0.00
2,C1-C2-C3-P4 173°; C2-C3-P4-C5 174°; C3-P4-C5-N6 147°; C3-P4-C11-C12 60°; P4-C11-C13-C14 70°; hydrogen bond O15-H···O17 2.27 Å,4.24
3,C1-C2-C3-P4 61°; C2-C3-P4-C5 174°; C3-P4-C5-N6 -127°; C3-P4-C11-C12 44°; P4-C11-C13-C14 150°; hydrogen bond O15-H···N6 2.04 Å,4.78
4,C1-C2-C3-P4 -180°; C2-C3-P4-C5 -175°; C3-P4-C5-N6 13°; C3-P4-C11-C12 76°; P4-C11-C13-C14 61°; hydrogen bond O15-H···O17 2.18 Å,5.22
5,C1-C2-C3-P4 59°; C2-C3-P4-C5 168°; C3-P4-C5-N6 35°; C3-P4-C11-C12 49°; P4-C11-C13-C14 153°; hydrogen bond O15-H···N10 1.91 Å,12.53

**C1C[C@H]2CCC[C@]23NCC[C@@H]3C1**

conformer,shape,energy above the lowest (kJ/mol)
1,C4 on C3 axial; C6 on C7 equatorial; N8 on C7 axial; C10 on C11 equatorial,0.00
2,differs in other angles,10.02